## Calculated bond dissociation enthalpies of C#CCNC(=O)CC (gas phase, 298.15 K, ±0.02 eV)

bond	radicals formed	bond dissociation enthalpy (eV)
C-C	[C]#C + [CH2]NC(=O)CC	5.044
C-N	C#C[CH2] + CCC([NH])=O	3.553
C-N	C#CC[NH] + CC[C]=O	4.165
C-C	C#CCN[C]=O + [CH2]C	3.800
C-C	C#CCNC([CH2])=O + [CH3]	3.745
C-H	[C]#CCNC(=O)CC + [H]	5.798
C-H	C#C[CH]NC(=O)CC + [H]	3.558
N-H	C#CC[N]C(=O)CC + [H]	4.680
C-H	C#CCNC(=O)[CH]C + [H]	4.052
C-H	C#CCNC(=O)C[CH2] + [H]	4.398